Computed enthalpies of isomers (isolated molecules, 298.15 K, machine-learned potential, ±1.6 kJ/mol):

**C3HF3N2S**

isomer	relative enthalpy (kJ/mol)
FC(F)(F)c1cnsn1	0.0
FC(F)(F)c1ncns1	0.0
Fc1nc(C(F)F)ns1	45.9

**C5H7FO2**

isomer	relative enthalpy (kJ/mol)
C[C@@H]1C[C@@H](F)OC1=O	0.0
CC(=O)/C=C(\O)CF	72.8
C=CCC(=O)[C@@H](O)F	124.4
CC(=O)[C@@H](O)/C=C\F	134.6
FC[C@@H]1C=CCOO1	396.6